**Bond lengths and angles (computed, isolated molecules, atoms numbered as in the SMILES, hydrogens last)**

O=C(O)[C@@H](C[SiH3])[C@H]1CO1

bond: length (Å)
O1=C2: 1.203
C2-O3: 1.348
C2-C4: 1.508
C4-C5: 1.538
C5-Si6: 1.877
C4-C7: 1.507
C7-C8: 1.460
C8-O9: 1.434
O9-C7: 1.425

angle: value (degrees)
O1-C2-O3: 122.8
O1-C2-C4: 124.9
O3-C2-C4: 112.3
C2-C4-C5: 109.7
C2-C4-C7: 109.4
C5-C4-C7: 110.3
C4-C5-Si6: 116.0
C4-C7-C8: 121.4
C4-C7-O9: 114.6
C8-C7-O9: 59.6
C7-C8-O9: 59.0
C8-O9-C7: 61.4

O=C(O)[C@@H](Cc1ccc([N+](=O)[O-])cc1)C(F)F

bond: length (Å)
O1=C2: 1.204
C2-O3: 1.338
C2-C4: 1.512
C4-C5: 1.535
C5-C6: 1.504
C6:C7: 1.396
C7:C8: 1.387
C8:C9: 1.386
C9-N10: 1.468
N10=O11: 1.222
N10-O12: 1.222
C9:C13: 1.385
C13:C14: 1.389
C4-C15: 1.514
C15-F16: 1.357
C15-F17: 1.357
C14:C6: 1.395

angle: value (degrees)
O1-C2-O3: 123.8
O1-C2-C4: 123.5
O3-C2-C4: 112.7
C2-C4-C5: 109.6
C2-C4-C15: 108.1
C5-C4-C15: 110.4
C4-C5-C6: 111.6
C5-C6-C7: 120.1
C5-C6-C14: 120.7
C7-C6-C14: 119.2
C6-C7-C8: 121.0
C7-C8-C9: 118.3
C8-C9-N10: 118.8
C8-C9-C13: 122.3

O=C(O)[C@@H](Cc1ccc([N+](=O)[O-])cc1)C1CC1

bond: length (Å)
O1=C2: 1.204
C2-O3: 1.346
C2-C4: 1.511
C4-C5: 1.531
C5-C6: 1.504
C6:C7: 1.397
C7:C8: 1.387
C8:C9: 1.386
C9-N10: 1.467
N10=O11: 1.223
N10-O12: 1.222
C9:C13: 1.385
C13:C14: 1.389
C4-C15: 1.513
C15-C16: 1.501
C16-C17: 1.505
C14:C6: 1.396
C17-C15: 1.500

angle: value (degrees)
O1-C2-O3: 122.8
O1-C2-C4: 125.0
O3-C2-C4: 112.2
C2-C4-C5: 110.6
C2-C4-C15: 108.1
C5-C4-C15: 111.3
C4-C5-C6: 112.5
C5-C6-C7: 120.2
C5-C6-C14: 120.8
C7-C6-C14: 118.9
C6-C7-C8: 121.1
C7-C8-C9: 118.3
C8-C9-N10: 118.8
C8-C9-C13: 122.3

O=C(O)[C@@H](Cc1ccc([N+](=O)[O-])cc1)[C@H]1CO1

bond: length (Å)
O1=C2: 1.203
C2-O3: 1.345
C2-C4: 1.511
C4-C5: 1.531
C5-C6: 1.503
C6:C7: 1.396
C7:C8: 1.389
C8:C9: 1.385
C9-N10: 1.468
N10=O11: 1.222
N10-O12: 1.223
C9:C13: 1.386
C13:C14: 1.387
C4-C15: 1.510
C15-C16: 1.460
C16-O17: 1.434
C14:C6: 1.397
O17-C15: 1.424

angle: value (degrees)
O1-C2-O3: 123.0
O1-C2-C4: 124.9
O3-C2-C4: 112.0
C2-C4-C5: 111.2
C2-C4-C15: 108.2
C5-C4-C15: 110.2
C4-C5-C6: 112.1
C5-C6-C7: 121.0
C5-C6-C14: 120.0
C7-C6-C14: 119.0
C6-C7-C8: 120.8
C7-C8-C9: 118.5
C8-C9-N10: 118.9
C8-C9-C13: 122.3